# Calculated bonds broken and formed (gas phase, 298.15 K, bond dissociation enthalpies in kcal/mol, from a machine-learned potential, ±0.6 kcal/mol)

CCC1CCC(C#N)C(C=O)C1 + C (methane) → CC#N (acetonitrile) + CCC1CCCC(C=O)C1: ΔH 3.2 kcal/mol
  broken: C-C in CCC1CCC(C#N)C(C=O)C1 120.3, C-H in C (methane) 104.7
  formed: C-C in CC#N (acetonitrile) 122.3, C-H in CCC1CCCC(C=O)C1 99.5